## Calculated bonds broken and formed (gas phase, 298.15 K, bond dissociation enthalpies in kJ/mol, ±2 kJ/mol)

Nc1nnon1 + Cl (hydrogen chloride) -> Clc1nnon1 + N (ammonia): ΔH 54.4 kJ/mol
  broken: C-N in Nc1nnon1 493.7, Cl-H in Cl (hydrogen chloride) 431.1
  formed: C-Cl in Clc1nnon1 421.8, N-H in N (ammonia) 448.6

O=C(O)CC1CCOC1=O + C (methane) -> CC(=O)CC1CCOC1=O + O (water): ΔH 43.2 kJ/mol
  broken: C-O in O=C(O)CC1CCOC1=O 460.6, C-H in C (methane) 438.0
  formed: C-C in CC(=O)CC1CCOC1=O 359.0, O-H in O (water) 496.4